Conformers, computed (gas phase, atoms numbered as in the SMILES, hydrogens last, from a machine-learned potential, ±0.004 eV)

CC(=O)[C@H]1NCC[C@H]2CCC[C@]21S(=O)(=O)N[C@@H]1CCCCCN1:

conformer	shape	ΔE (eV)
1	C1-C2-C4-N5 -56°; C11-C12-S13-O14 -178°; C12-S13-N16-C17 -121°; S13-N16-C17-C18 -84°; C2 on C4 equatorial; C9 on C8 equatorial; C11 on C12 axial; S13 on C12 equatorial	0.000
2	C1-C2-C4-N5 114°; C11-C12-S13-O14 65°; C12-S13-N16-C17 99°; S13-N16-C17-C18 -167°; C2 on C4 equatorial; C9 on C8 equatorial; C11 on C12 axial; S13 on C12 equatorial	0.004
3	C1-C2-C4-N5 -35°; C11-C12-S13-O14 175°; C12-S13-N16-C17 -139°; S13-N16-C17-C18 -155°; C2 on C4 equatorial; C9 on C8 equatorial; C11 on C12 axial; S13 on C12 equatorial; hydrogen bond N16-H···O3 2.05 Å	0.014
4	C1-C2-C4-N5 -94°; C11-C12-S13-O14 66°; C12-S13-N16-C17 -115°; S13-N16-C17-C18 -144°	0.047
5	C1-C2-C4-N5 -171°; C11-C12-S13-O14 -56°; C12-S13-N16-C17 -114°; S13-N16-C17-C18 -77°	0.065

CC(=O)[C@H]1NCC[C@@H]2CCC[C@]21S(=O)(=O)N[C@@H]1CCCCCN1:

conformer	shape	ΔE (eV)
1	C1-C2-C4-N5 71°; C11-C12-S13-O14 69°; C12-S13-N16-C17 115°; S13-N16-C17-C18 -164°; C2 on C4 axial; C9 on C8 equatorial; C11 on C12 equatorial; S13 on C12 axial	0.000
2	C1-C2-C4-N5 -21°; C11-C12-S13-O14 180°; C12-S13-N16-C17 -94°; S13-N16-C17-C18 -113°; C2 on C4 axial; C9 on C8 equatorial; C11 on C12 equatorial; S13 on C12 axial; hydrogen bond N5-H···O14 2.28 Å	0.009
3	C1-C2-C4-N5 -21°; C11-C12-S13-O14 177°; C12-S13-N16-C17 112°; S13-N16-C17-C18 -159°; C2 on C4 axial; C9 on C8 equatorial; C11 on C12 equatorial; S13 on C12 axial; hydrogen bond N5-H···O14 2.22 Å	0.019
4	C1-C2-C4-N5 120°; C11-C12-S13-O14 57°; C12-S13-N16-C17 105°; S13-N16-C17-C18 -167°; C2 on C4 axial; C9 on C8 equatorial; C11 on C12 equatorial; S13 on C12 axial; hydrogen bond N5-H···O15 2.25 Å	0.041
5	C1-C2-C4-N5 -30°; C11-C12-S13-O14 179°; C12-S13-N16-C17 109°; S13-N16-C17-C18 -159°	0.117

OB(O)[C@@H]1CC[C@H](Br)CC1:

conformer	shape	ΔE (eV)
1	H11-O1-B2-O3 179°; O1-B2-O3-H12 0°; O1-B2-C4-C5 123°; B2 on C4 equatorial; Br8 on C7 axial	0.000
2	H11-O1-B2-O3 -180°; O1-B2-O3-H12 -179°; O1-B2-C4-C5 -175°; B2 on C4 equatorial; Br8 on C7 axial	0.109